**Conformers, calculated (isolated molecules, atoms numbered as in the SMILES, hydrogens last, ±0.1 kcal/mol)**

CO[C@](O)(Cc1ccc([N+](=O)[O-])cc1)[C@H]1CO1

{"conformer": "1", "shape": "C1-O2-C3-O4 -58°; O2-C3-O4-H21 92°; O2-C3-C5-C6 -177°; C3-C5-C6-C7 -77°; C8-C9-N10-O11 -179°; hydrogen bond O4-H···O17 2.06 Å", "relative_energy_kcal_per_mol": 0.00}
{"conformer": "2", "shape": "C1-O2-C3-O4 58°; O2-C3-O4-H21 75°; O2-C3-C5-C6 -172°; C3-C5-C6-C7 -78°; C8-C9-N10-O11 179°; hydrogen bond O4-H···O17 2.10 Å", "relative_energy_kcal_per_mol": 0.24}
{"conformer": "3", "shape": "C1-O2-C3-O4 -60°; O2-C3-O4-H21 92°; O2-C3-C5-C6 -68°; C3-C5-C6-C7 -104°; C8-C9-N10-O11 179°; hydrogen bond O4-H···O17 2.05 Å", "relative_energy_kcal_per_mol": 0.51}
{"conformer": "4", "shape": "C1-O2-C3-O4 26°; O2-C3-O4-H21 80°; O2-C3-C5-C6 60°; C3-C5-C6-C7 -98°; C8-C9-N10-O11 1°; hydrogen bond O4-H···O17 2.07 Å", "relative_energy_kcal_per_mol": 2.46}
{"conformer": "5", "shape": "C1-O2-C3-O4 67°; O2-C3-O4-H21 59°; O2-C3-C5-C6 -170°; C3-C5-C6-C7 -83°; C8-C9-N10-O11 0°", "relative_energy_kcal_per_mol": 2.68}

CO[C@](O)(Cc1ccc([N+](=O)[O-])cc1)[C@@H]1CO1

{"conformer": "1", "shape": "C1-O2-C3-O4 -58°; O2-C3-O4-H21 -73°; O2-C3-C5-C6 69°; C3-C5-C6-C7 -82°; C8-C9-N10-O11 0°", "relative_energy_kcal_per_mol": 0.00}
{"conformer": "2", "shape": "C1-O2-C3-O4 -62°; O2-C3-O4-H21 -71°; O2-C3-C5-C6 -66°; C3-C5-C6-C7 83°; C8-C9-N10-O11 180°", "relative_energy_kcal_per_mol": 0.33}
{"conformer": "3", "shape": "C1-O2-C3-O4 52°; O2-C3-O4-H21 70°; O2-C3-C5-C6 -67°; C3-C5-C6-C7 -110°; C8-C9-N10-O11 1°", "relative_energy_kcal_per_mol": 0.67}
{"conformer": "4", "shape": "C1-O2-C3-O4 52°; O2-C3-O4-H21 151°; O2-C3-C5-C6 -63°; C3-C5-C6-C7 -107°; C8-C9-N10-O11 -180°; hydrogen bond O4-H···O17 2.10 Å", "relative_energy_kcal_per_mol": 1.59}

O=C(Nc1cc[nH]n1)c1cccc(OC(=O)c2ccccn2)c1

{"conformer": "1", "shape": "O1-C2-N3-C4 0°; C2-N3-C4-C5 -3°; O1-C2-C9-C10 156°; C12-C13-O14-C15 59°; C13-O14-C15-O16 0°", "relative_energy_kcal_per_mol": 0.00}
{"conformer": "2", "shape": "O1-C2-N3-C4 0°; C2-N3-C4-C5 -5°; O1-C2-C9-C10 -22°; C12-C13-O14-C15 -58°; C13-O14-C15-O16 -1°", "relative_energy_kcal_per_mol": 0.04}
{"conformer": "3", "shape": "O1-C2-N3-C4 1°; C2-N3-C4-C5 2°; O1-C2-C9-C10 -160°; C12-C13-O14-C15 59°; C13-O14-C15-O16 0°", "relative_energy_kcal_per_mol": 0.05}
{"conformer": "4", "shape": "O1-C2-N3-C4 0°; C2-N3-C4-C5 5°; O1-C2-C9-C10 -155°; C12-C13-O14-C15 -114°; C13-O14-C15-O16 3°", "relative_energy_kcal_per_mol": 0.09}
{"conformer": "5", "shape": "O1-C2-N3-C4 0°; C2-N3-C4-C5 7°; O1-C2-C9-C10 -153°; C12-C13-O14-C15 -92°; C13-O14-C15-O16 0°", "relative_energy_kcal_per_mol": 0.18}

O=C(O)[C@H]1CCC[C@H]1/C=N\O

{"conformer": "1", "shape": "O1-C2-O3-H12 0°; O1-C2-C4-C5 -94°; C7-C8-C9-N10 -163°; C9-N10-O11-H22 178°", "relative_energy_kcal_per_mol": 0.00}
{"conformer": "2", "shape": "O1-C2-O3-H12 0°; O1-C2-C4-C5 -86°; C7-C8-C9-N10 -166°; C9-N10-O11-H22 179°", "relative_energy_kcal_per_mol": 0.29}
{"conformer": "3", "shape": "O1-C2-O3-H12 -1°; O1-C2-C4-C5 -17°; C7-C8-C9-N10 -82°; C9-N10-O11-H22 -178°", "relative_energy_kcal_per_mol": 0.88}
{"conformer": "4", "shape": "O1-C2-O3-H12 0°; O1-C2-C4-C5 -29°; C7-C8-C9-N10 -82°; C9-N10-O11-H22 -179°", "relative_energy_kcal_per_mol": 1.02}
{"conformer": "5", "shape": "O1-C2-O3-H12 -1°; O1-C2-C4-C5 -128°; C7-C8-C9-N10 -77°; C9-N10-O11-H22 -177°", "relative_energy_kcal_per_mol": 2.02}

CCOC(=O)c1nc(Cl)c2ccc(CCO)cc2n1

{"conformer": "1", "shape": "C1-C2-O3-C4 179°; C2-O3-C4-O5 1°; O3-C4-C6-N7 15°; C12-C13-C14-C15 89°; C13-C14-C15-O16 -63°", "relative_energy_kcal_per_mol": 0.00}
{"conformer": "2", "shape": "C1-C2-O3-C4 -83°; C2-O3-C4-O5 0°; O3-C4-C6-N7 -175°; C12-C13-C14-C15 -92°; C13-C14-C15-O16 62°", "relative_energy_kcal_per_mol": 0.16}
{"conformer": "3", "shape": "C1-C2-O3-C4 -180°; C2-O3-C4-O5 0°; O3-C4-C6-N7 0°; C12-C13-C14-C15 -81°; C13-C14-C15-O16 66°", "relative_energy_kcal_per_mol": 0.17}
{"conformer": "4", "shape": "C1-C2-O3-C4 -82°; C2-O3-C4-O5 -1°; O3-C4-C6-N7 -4°; C12-C13-C14-C15 -77°; C13-C14-C15-O16 67°", "relative_energy_kcal_per_mol": 0.32}
{"conformer": "5", "shape": "C1-C2-O3-C4 -178°; C2-O3-C4-O5 -1°; O3-C4-C6-N7 -10°; C12-C13-C14-C15 -81°; C13-C14-C15-O16 177°", "relative_energy_kcal_per_mol": 0.62}

O=C(O)[C@H]1C=CCC[C@@H]1C1CC1

{"conformer": "1", "shape": "O1-C2-O3-H13 1°; O1-C2-C4-C5 -93°; C8-C9-C10-C11 82°", "relative_energy_kcal_per_mol": 0.00}
{"conformer": "2", "shape": "O1-C2-O3-H13 1°; O1-C2-C4-C5 -95°; C8-C9-C10-C11 -70°", "relative_energy_kcal_per_mol": 2.05}
{"conformer": "3", "shape": "O1-C2-O3-H13 1°; O1-C2-C4-C5 -116°; C8-C9-C10-C11 -99°", "relative_energy_kcal_per_mol": 2.31}
{"conformer": "4", "shape": "O1-C2-O3-H13 -1°; O1-C2-C4-C5 102°; C8-C9-C10-C11 38°", "relative_energy_kcal_per_mol": 2.53}